Geometry, computed (gas phase, Å, at the energy minimum)

c1ccc2c(c1)ccc1nn[nH]c12, C10H7N3

20
C10H7N3
C -1.6696 -1.0710 2.0420
C -0.9892 -2.1020 1.3710
C -0.1250 -1.8037 0.3424
C 0.0822 -0.4663 -0.0437
C -0.5991 0.5825 0.6254
C -1.4776 0.2414 1.6754
C -0.4008 1.9544 0.2458
C 0.4421 2.3156 -0.7626
C 1.1303 1.2780 -1.4407
N 2.0246 1.3462 -2.4779
N 2.3961 0.1431 -2.7759
N 1.7580 -0.7164 -1.9482
C 0.9504 -0.0503 -1.0897
H -2.3462 -1.3128 2.8492
H -1.1458 -3.1302 1.6639
H 0.3974 -2.5996 -0.1720
H -2.0019 1.0338 2.1928
H -0.9492 2.7097 0.7921
H 0.5898 3.3470 -1.0457
H 1.9334 -1.6994 -2.0438

Rotational constants (GHz): 1.901, 0.680, 0.501

c1ccc2c(c1)cnc1ncncc12, C11H7N3

21
C11H7N3
C -2.4882 0.5867 1.8419
C -2.7960 0.1822 0.5325
C -1.7973 -0.1069 -0.3726
C -0.4471 0.0002 0.0088
C -0.1433 0.4020 1.3205
C -1.1730 0.6940 2.2323
C 1.2379 0.5073 1.7009
N 2.2547 0.2641 0.9339
C 1.9812 -0.1278 -0.3596
N 3.0569 -0.3691 -1.1349
C 2.8168 -0.7419 -2.3742
N 1.6144 -0.9125 -2.9639
C 0.5669 -0.6762 -2.1982
C 0.6734 -0.2716 -0.8575
H -3.2841 0.8116 2.5367
H -3.8301 0.0976 0.2301
H -2.0608 -0.4143 -1.3738
H -0.9167 1.0033 3.2369
H 1.4597 0.8168 2.7180
H 3.6784 -0.9359 -2.9985
H -0.4038 -0.8096 -2.6595

Rotational constants (GHz): 1.690, 0.568, 0.425

c1ccc2c(c1)ncc1cnnnc12, C10H6N4

20
C10H6N4
C -2.6075 1.3947 0.9721
C -2.6498 1.1254 -0.4075
C -1.5895 0.5062 -1.0301
C -0.4573 0.1437 -0.2795
C -0.4095 0.4144 1.1051
C -1.5056 1.0455 1.7194
N 0.6717 0.0926 1.9101
C 1.6957 -0.4851 1.3637
C 1.7641 -0.8104 -0.0303
C 2.8422 -1.4302 -0.6694
N 2.8377 -1.7033 -1.9586
N 1.7522 -1.3752 -2.6984
N 0.7145 -0.7958 -2.1791
C 0.6891 -0.4997 -0.8531
H -3.4477 1.8804 1.4474
H -3.5206 1.4079 -0.9814
H -1.6025 0.2913 -2.0882
H -1.4490 1.2421 2.7799
H 2.5359 -0.7288 2.0055
H 3.7357 -1.7156 -0.1276

Rotational constants (GHz): 1.670, 0.578, 0.429

c1ccc2c(c1)ncc1nccnc12, C11H7N3

21
C11H7N3
C 1.9351 -1.5031 2.2512
C 0.9986 -0.5974 2.7784
C 0.1443 0.0860 1.9419
C 0.2055 -0.1234 0.5529
C 1.1416 -1.0338 0.0212
C 2.0061 -1.7191 0.8933
N 1.2626 -1.2995 -1.3335
C 0.4736 -0.6758 -2.1503
C -0.5201 0.2759 -1.7377
N -1.2882 0.8655 -2.6801
C -2.1778 1.7269 -2.2310
C -2.3193 2.0157 -0.8586
N -1.5779 1.4481 0.0707
C -0.6594 0.5597 -0.3719
H 2.6017 -2.0330 2.9165
H 0.9496 -0.4375 3.8460
H -0.5817 0.7858 2.3285
H 2.7161 -2.4101 0.4626
H 0.5624 -0.8789 -3.2114
H -2.8108 2.2165 -2.9594
H -3.0619 2.7314 -0.5292

Rotational constants (GHz): 1.676, 0.582, 0.432

c1ccc2c(c1)ncc1nnccc12, C11H7N3

21
C11H7N3
C -2.4072 1.8094 1.1040
C -1.9427 0.7995 1.9607
C -0.9099 -0.0228 1.5664
C -0.3121 0.1378 0.3036
C -0.7848 1.1491 -0.5581
C -1.8364 1.9811 -0.1376
N -0.2688 1.3806 -1.8259
C 0.6977 0.6251 -2.2364
C 1.2727 -0.4372 -1.4542
N 2.2792 -1.1334 -2.0251
N 2.8463 -2.1097 -1.3617
C 2.4121 -2.3972 -0.1158
C 1.3916 -1.7295 0.5242
C 0.7720 -0.6880 -0.1692
H -3.2166 2.4516 1.4201
H -2.3966 0.6659 2.9320
H -0.5600 -0.7983 2.2330
H -2.1754 2.7477 -0.8187
H 1.1063 0.7957 -3.2256
H 2.9355 -3.2135 0.3606
H 1.0969 -2.0140 1.5235

Rotational constants (GHz): 1.710, 0.561, 0.422

c1ccc2c(c1)ncc1nnsc12, C9H5N3S

18
C9H5N3S
C 0.0326 -0.3876 2.7125
C -1.1616 -0.8845 2.1567
C -1.3846 -0.7946 0.8035
C -0.4176 -0.2031 -0.0332
C 0.7858 0.3008 0.5206
C 0.9874 0.1925 1.9116
N 1.7848 0.8999 -0.2182
C 1.6235 1.0158 -1.5058
C 0.4578 0.5459 -2.1679
N 0.2166 0.6336 -3.5179
N -0.9003 0.1404 -3.8697
S -1.7809 -0.4936 -2.5336
C -0.5557 -0.0602 -1.4407
H 0.1978 -0.4635 3.7775
H -1.9051 -1.3366 2.7971
H -2.3008 -1.1740 0.3702
H 1.9103 0.5801 2.3175
H 2.4099 1.4890 -2.0802

Rotational constants (GHz): 1.604, 0.604, 0.439